## Computed isomers (isolated molecules, 298.15 K)

### C18H18N2OS (±4 kJ/mol)

| isomer | relative enthalpy (kJ/mol) |
| --- | --- |
| CC[C@H](Nc1cc2ccccc2cc1C(N)=O)c1ccsc1 | 0 |
| CO[C@H](C)c1ccc2ccc(C)c(/N=C/c3cscn3)c2c1 | 139 |

### C4H8F2OSi (±1.5 kJ/mol)

| isomer | relative enthalpy (kJ/mol) |
| --- | --- |
| O/C(=C\C(F)F)C[SiH3] | 45 |
| O=C(C[SiH3])CC(F)F | 0 |
| FC(F)C[SiH2][C@H]1CO1 | 109 |

### C2H3FOS (±1 kJ/mol)

| isomer | relative enthalpy (kJ/mol) |
| --- | --- |
| F[C@H]1O[C@H]1S | 148 |
| O=C(F)CS | 0 |
| O=C(S)CF | 39 |

### C8H10O5 (±1 kJ/mol)

| isomer | relative enthalpy (kJ/mol) |
| --- | --- |
| CC(=O)OC/C=C/C(=O)CC(=O)O | 0 |
| CC(=O)OC/C=C\C(=O)CC(=O)O | 8 |

### C15H27N (±1.1 kJ/mol)

| isomer | relative enthalpy (kJ/mol) |
| --- | --- |
| C1CC[C@@H]2CC[C@H]3CCNC[C@@H]3CC[C@@H]2C1 | 38 |
| C1CC[C@@H]2CC[C@H]3CCNC[C@H]3CC[C@@H]2C1 | 25 |
| C1CC[C@H]2CC[C@@H]3CNCC[C@H]3CC[C@@H]2C1 | 0 |
| C1CC[C@H]2CC[C@@H]3CNCC[C@@H]3CC[C@@H]2C1 | 31 |

### C10H10N2O (±1 kJ/mol)

| isomer | relative enthalpy (kJ/mol) |
| --- | --- |
| N#CC[C@H](O)/C=C\c1ccncc1 | 7 |
| N#CC[C@H](O)/C=C/c1ccncc1 | 0 |